Proton affinities (calculated, gas phase, 298.15 K, ±2 kJ/mol)

O=CC(=O)S

ion formed,atom,proton affinity (kJ/mol)
O=CC(=[OH+])S,O,760
O=C(S)C=[OH+],O,724
O=CC(=O)[SH2+],S,704

C#Cc1cc(OC)n[nH]1

ion formed,atom,proton affinity (kJ/mol)
C#Cc1cc(OC)[nH+][nH]1,N,905
C#Cc1cc([OH+]C)n[nH]1,O,770

CC(=O)NCOC(=O)c1cccc(C(F)(F)F)c1

ion formed,atom,proton affinity (kJ/mol)
CC(=[OH+])NCOC(=O)c1cccc(C(F)(F)F)c1,O,902